## Computed conformers of CC[P@H][N+](=O)[O-] (isolated molecules, atoms numbered as in the SMILES, hydrogens last, ±0.004 eV)

| conformer | shape | energy above the lowest (eV) |
| --- | --- | --- |
| 1 | C1-C2-P3-N4 55°; C2-P3-N4-O5 43° | 0.000 |
| 2 | C1-C2-P3-N4 -88°; C2-P3-N4-O5 -154° | 0.031 |
| 3 | C1-C2-P3-N4 167°; C2-P3-N4-O5 -148° | 0.046 |